**Bond lengths and angles (calculated, gas phase, atoms numbered as in the SMILES, hydrogens last)**

CC[C@@H]1CCCC[C@@H]1F:

| bond | length (Å) |
| --- | --- |
| C1-C2 | 1.523 |
| C2-C3 | 1.527 |
| C3-C4 | 1.528 |
| C4-C5 | 1.524 |
| C5-C6 | 1.524 |
| C6-C7 | 1.524 |
| C7-C8 | 1.515 |
| C8-F9 | 1.404 |
| C8-C3 | 1.521 |
| C1-H10 | 1.089 |
| C1-H11 | 1.091 |
| C1-H12 | 1.089 |
| C2-H13 | 1.091 |
| C2-H14 | 1.092 |
| C3-H15 | 1.098 |
| C4-H16 | 1.093 |
| C4-H17 | 1.092 |
| C5-H18 | 1.095 |
| C5-H19 | 1.091 |
| C6-H20 | 1.092 |
| C6-H21 | 1.090 |
| C7-H22 | 1.094 |
| C7-H23 | 1.090 |
| C8-H24 | 1.091 |

| angle | value (degrees) |
| --- | --- |
| C1-C2-C3 | 114.3 |
| C2-C3-C4 | 111.2 |
| C2-C3-C8 | 112.5 |
| C4-C3-C8 | 110.3 |
| C3-C4-C5 | 112.1 |
| C4-C5-C6 | 110.7 |
| C5-C6-C7 | 110.7 |
| C6-C7-C8 | 111.9 |
| C7-C8-F9 | 108.2 |
| C7-C8-C3 | 112.9 |
| F9-C8-C3 | 108.4 |

CC[C@@H]1CCCC[C@H]1N:

| bond | length (Å) |
| --- | --- |
| C1-C2 | 1.525 |
| C2-C3 | 1.531 |
| C3-C4 | 1.529 |
| C4-C5 | 1.524 |
| C5-C6 | 1.524 |
| C6-C7 | 1.523 |
| C7-C8 | 1.523 |
| C8-N9 | 1.462 |
| C8-C3 | 1.529 |
| C1-H10 | 1.090 |
| C1-H11 | 1.089 |
| C1-H12 | 1.089 |
| C2-H13 | 1.092 |
| C2-H14 | 1.093 |
| C3-H15 | 1.096 |
| C4-H16 | 1.092 |
| C4-H17 | 1.094 |
| C5-H18 | 1.094 |
| C5-H19 | 1.091 |
| C6-H20 | 1.091 |
| C6-H21 | 1.094 |
| C7-H22 | 1.093 |
| C7-H23 | 1.093 |
| C8-H24 | 1.101 |
| N9-H25 | 1.012 |
| N9-H26 | 1.012 |

| angle | value (degrees) |
| --- | --- |
| C1-C2-C3 | 115.2 |
| C2-C3-C4 | 112.0 |
| C2-C3-C8 | 113.3 |
| C4-C3-C8 | 109.9 |
| C3-C4-C5 | 111.7 |
| C4-C5-C6 | 110.6 |
| C5-C6-C7 | 110.6 |
| C6-C7-C8 | 111.6 |
| C7-C8-N9 | 108.8 |
| C7-C8-C3 | 110.4 |
| N9-C8-C3 | 110.2 |

CC[C@@H]1CCCC[C@@H]1N(C)C:

| bond | length (Å) |
| --- | --- |
| C1-C2 | 1.524 |
| C2-C3 | 1.531 |
| C3-C4 | 1.532 |
| C4-C5 | 1.522 |
| C5-C6 | 1.522 |
| C6-C7 | 1.527 |
| C7-C8 | 1.530 |
| C8-N9 | 1.468 |
| N9-C10 | 1.455 |
| N9-C11 | 1.454 |
| C8-C3 | 1.541 |
| C1-H12 | 1.089 |
| C1-H13 | 1.089 |
| C1-H14 | 1.092 |
| C2-H15 | 1.090 |
| C2-H16 | 1.091 |
| C3-H17 | 1.093 |
| C4-H18 | 1.090 |
| C4-H19 | 1.094 |
| C5-H20 | 1.093 |
| C5-H21 | 1.091 |
| C6-H22 | 1.094 |
| C6-H23 | 1.091 |
| C7-H24 | 1.093 |
| C7-H25 | 1.089 |
| C8-H26 | 1.109 |
| C10-H27 | 1.086 |
| C10-H28 | 1.088 |
| C10-H29 | 1.103 |
| C11-H30 | 1.102 |
| C11-H31 | 1.087 |
| C11-H32 | 1.088 |

| angle | value (degrees) |
| --- | --- |
| C1-C2-C3 | 113.2 |
| C2-C3-C4 | 113.2 |
| C2-C3-C8 | 112.4 |
| C4-C3-C8 | 109.4 |
| C3-C4-C5 | 112.5 |
| C4-C5-C6 | 109.7 |
| C5-C6-C7 | 112.0 |
| C6-C7-C8 | 112.1 |
| C7-C8-N9 | 111.4 |
| C7-C8-C3 | 110.6 |
| N9-C8-C3 | 111.7 |
| C8-N9-C10 | 112.0 |
| C8-N9-C11 | 111.4 |
| C10-N9-C11 | 108.6 |

CC[C@@H]1CCCC[C@@H]1NC(C)=O:

| bond | length (Å) |
| --- | --- |
| C1-C2 | 1.524 |
| C2-C3 | 1.525 |
| C3-C4 | 1.529 |
| C4-C5 | 1.525 |
| C5-C6 | 1.525 |
| C6-C7 | 1.525 |
| C7-C8 | 1.529 |
| C8-N9 | 1.454 |
| N9-C10 | 1.359 |
| C10-C11 | 1.510 |
| C10=O12 | 1.220 |
| C8-C3 | 1.536 |
| C1-H13 | 1.089 |
| C1-H14 | 1.089 |
| C1-H15 | 1.091 |
| C2-H16 | 1.093 |
| C2-H17 | 1.093 |
| C3-H18 | 1.097 |
| C4-H19 | 1.092 |
| C4-H20 | 1.097 |
| C5-H21 | 1.094 |
| C5-H22 | 1.091 |
| C6-H23 | 1.090 |
| C6-H24 | 1.095 |
| C7-H25 | 1.093 |
| C7-H26 | 1.091 |
| C8-H27 | 1.088 |
| N9-H28 | 1.003 |
| C11-H29 | 1.089 |
| C11-H30 | 1.085 |
| C11-H31 | 1.089 |

| angle | value (degrees) |
| --- | --- |
| C1-C2-C3 | 114.3 |
| C2-C3-C4 | 111.2 |
| C2-C3-C8 | 113.2 |
| C4-C3-C8 | 110.8 |
| C3-C4-C5 | 112.2 |
| C4-C5-C6 | 111.0 |
| C5-C6-C7 | 110.8 |
| C6-C7-C8 | 112.2 |
| C7-C8-N9 | 111.0 |
| C7-C8-C3 | 110.8 |
| N9-C8-C3 | 111.4 |
| C8-N9-C10 | 123.0 |
| N9-C10-C11 | 115.1 |
| N9-C10-O12 | 123.1 |

CC[C@@H]1CCCC[C@H]1NC(C)=O:

| bond | length (Å) |
| --- | --- |
| C1-C2 | 1.523 |
| C2-C3 | 1.527 |
| C3-C4 | 1.529 |
| C4-C5 | 1.523 |
| C5-C6 | 1.522 |
| C6-C7 | 1.523 |
| C7-C8 | 1.525 |
| C8-N9 | 1.452 |
| N9-C10 | 1.359 |
| C10-C11 | 1.510 |
| C10=O12 | 1.219 |
| C8-C3 | 1.535 |
| C1-H13 | 1.089 |
| C1-H14 | 1.089 |
| C1-H15 | 1.091 |
| C2-H16 | 1.091 |
| C2-H17 | 1.093 |
| C3-H18 | 1.100 |
| C4-H19 | 1.090 |
| C4-H20 | 1.096 |
| C5-H21 | 1.091 |
| C5-H22 | 1.094 |
| C6-H23 | 1.091 |
| C6-H24 | 1.094 |
| C7-H25 | 1.096 |
| C7-H26 | 1.091 |
| C8-H27 | 1.092 |
| N9-H28 | 1.004 |
| C11-H29 | 1.089 |
| C11-H30 | 1.088 |
| C11-H31 | 1.086 |

| angle | value (degrees) |
| --- | --- |
| C1-C2-C3 | 113.7 |
| C2-C3-C4 | 111.8 |
| C2-C3-C8 | 111.6 |
| C4-C3-C8 | 109.5 |
| C3-C4-C5 | 112.6 |
| C4-C5-C6 | 110.9 |
| C5-C6-C7 | 110.6 |
| C6-C7-C8 | 111.6 |
| C7-C8-N9 | 109.3 |
| C7-C8-C3 | 111.6 |
| N9-C8-C3 | 112.0 |
| C8-N9-C10 | 123.4 |
| N9-C10-C11 | 115.3 |
| N9-C10-O12 | 122.9 |

CC[C@@H]1CCCC[C@@H]1S:

| bond | length (Å) |
| --- | --- |
| C1-C2 | 1.522 |
| C2-C3 | 1.524 |
| C3-C4 | 1.527 |
| C4-C5 | 1.525 |
| C5-C6 | 1.525 |
| C6-C7 | 1.523 |
| C7-C8 | 1.529 |
| C8-S9 | 1.826 |
| C8-C3 | 1.536 |
| C1-H10 | 1.090 |
| C1-H11 | 1.091 |
| C1-H12 | 1.089 |
| C2-H13 | 1.092 |
| C2-H14 | 1.093 |
| C3-H15 | 1.099 |
| C4-H16 | 1.095 |
| C4-H17 | 1.092 |
| C5-H18 | 1.091 |
| C5-H19 | 1.094 |
| C6-H20 | 1.091 |
| C6-H21 | 1.093 |
| C7-H22 | 1.090 |
| C7-H23 | 1.095 |
| C8-H24 | 1.091 |
| S9-H25 | 1.336 |

| angle | value (degrees) |
| --- | --- |
| C1-C2-C3 | 114.0 |
| C2-C3-C4 | 111.4 |
| C2-C3-C8 | 114.3 |
| C4-C3-C8 | 111.0 |
| C3-C4-C5 | 112.1 |
| C4-C5-C6 | 111.2 |
| C5-C6-C7 | 110.9 |
| C6-C7-C8 | 112.5 |
| C7-C8-S9 | 112.5 |
| C7-C8-C3 | 110.7 |
| S9-C8-C3 | 114.4 |